Computed proton affinities (isolated molecules, 298.15 K, from a machine-learned potential, ±2 kJ/mol)

CC(=O)C(=O)Cc1ccc(C(F)(F)F)cc1

| ion formed | atom | proton affinity (kJ/mol) |
| --- | --- | --- |
| CC(=O)C(=[OH+])Cc1ccc(C(F)(F)F)cc1 | O | 793.5 |
| CC(=[OH+])C(=O)Cc1ccc(C(F)(F)F)cc1 | O | 792.8 |

COC(=O)CC(=O)N(C)CN(C)C

| ion formed | atom | proton affinity (kJ/mol) |
| --- | --- | --- |
| COC(=O)CC(=O)N(C)C[NH+](C)C | N | 985.2 |
| COC(=O)CC(=[OH+])N(C)CN(C)C | O | 956.9 |

CCc1cccc(S(C)(=O)=O)n1

| ion formed | atom | proton affinity (kJ/mol) |
| --- | --- | --- |
| CCc1cccc(S(C)(=O)=O)[nH+]1 | N | 920.8 |
| CCc1cccc(S(C)(=O)=[OH+])n1 | O | 853.2 |

N#CC1CC(=O)N(C(=O)O)C1

| ion formed | atom | proton affinity (kJ/mol) |
| --- | --- | --- |
| N#CC1CC(=[OH+])N(C(=O)O)C1 | O | 829.0 |
| N#CC1CC(=O)N(C(O)=[OH+])C1 | O | 821.5 |
| [NH+]#CC1CC(=O)N(C(=O)O)C1 | N | 748.9 |

CC(=O)c1ccc(O)o1

| ion formed | atom | proton affinity (kJ/mol) |
| --- | --- | --- |
| CC(=[OH+])c1ccc(O)o1 | O | 900.2 |
| CC(=O)c1ccc([OH2+])o1 | O | 678.3 |